Geometry (calculated, isolated molecules, Å, at the energy minimum)

**COc1ccc(/C=C(\F)C2CC2)cc1, C12H13FO**

27
C12H13FO
H 0.24 -1.42 -0.52
C -3.51 0.64 -0.55
H -4.91 1.37 -2.10
F -1.78 -0.79 -1.26
C -4.55 -0.41 -0.82
H 4.85 -1.44 -0.48
H -3.63 0.24 -2.72
H -3.79 1.44 0.12
C -1.17 0.82 0.32
H -4.20 -1.42 -0.96
O 4.33 -0.16 1.07
H 0.65 2.33 1.51
C 2.43 1.17 1.32
C 4.92 -1.35 0.60
H -1.52 1.66 0.91
C 0.84 -0.68 -0.01
H 3.06 1.88 1.83
C 1.08 1.41 1.13
C -4.21 0.59 -1.88
H 4.47 -2.23 1.07
C 3.00 -0.01 0.84
H 2.61 -1.86 -0.20
H -5.50 -0.31 -0.31
C -2.10 0.25 -0.45
H 5.97 -1.30 0.89
C 0.25 0.50 0.46
C 2.20 -0.93 0.18

Rotational constants (GHz): 2.507, 0.262, 0.242

**C[C@@]1(Cl)CC[C@@]2(N)N(CCO)CC[C@@]21[N+](=O)[O-], C10H18ClN3O3**

35
C10H18ClN3O3
C 1.10 -0.80 -1.38
C -1.43 1.07 0.57
H -3.25 0.22 -0.30
C -1.58 -0.17 -1.64
C -0.30 -0.52 -0.87
H 2.76 0.24 -0.37
O -1.70 -1.66 0.69
C 1.95 -0.46 -0.12
H 1.31 -0.13 -2.21
H 1.24 -1.82 -1.72
C -2.36 0.75 -0.63
H 2.72 0.86 3.67
H 0.87 -1.04 2.82
C 1.64 1.04 1.83
H -2.68 1.65 -1.15
N 0.44 1.90 -0.65
H 1.20 1.70 -1.29
O 1.40 -0.66 3.53
H 0.85 1.64 2.28
H 2.40 -1.36 0.30
H -3.25 -0.95 -2.72
H -1.69 0.47 1.44
H -0.29 2.35 -1.18
H -2.77 -1.95 -1.35
O 0.08 -2.69 0.05
N 1.01 0.15 0.86
C 2.32 0.21 2.90
C -0.04 0.71 0.04
H -1.47 2.12 0.85
Cl -1.12 0.78 -3.12
H 3.15 -0.35 2.47
N -0.66 -1.72 0.04
H -1.80 -1.95 -2.84
H 2.35 1.72 1.36
C -2.40 -1.34 -2.17

Rotational constants (GHz): 0.755, 0.352, 0.316

**C[C@@]1(Cl)CC[C@]2(N)N(CCO)CC[C@]12[N+](=O)[O-], C10H18ClN3O3**

35
C10H18ClN3O3
H 0.88 -0.45 -3.75
C -1.69 0.85 -0.53
N -0.84 -2.12 0.41
N 0.13 -0.56 -1.12
H -0.66 2.02 3.07
H -2.73 0.56 -0.39
H 2.02 -1.06 0.42
N -1.76 0.17 1.88
C 1.54 -0.95 -3.04
H 2.10 -1.71 -3.59
C 1.30 0.47 1.80
O 2.49 -0.04 -2.51
H 1.16 -1.70 1.82
H -0.01 -2.28 -2.35
H 2.28 0.92 1.71
H -1.03 -2.34 1.38
C 0.23 1.40 1.20
C -0.26 2.47 2.16
C -0.12 -0.87 0.28
H 2.01 0.45 -1.83
H -1.66 1.93 -0.67
H -1.72 -2.10 -0.09
C -0.87 0.43 0.69
O -2.87 0.68 1.91
Cl 0.95 2.29 -0.20
C -1.04 0.08 -1.69
H 1.08 0.35 2.86
H -1.03 3.09 1.70
O -1.29 -0.51 2.79
H 0.58 3.11 2.44
H -1.74 -0.65 -2.11
H 1.40 -2.19 -1.30
H -0.75 0.75 -2.50
C 0.74 -1.60 -1.93
C 1.18 -0.89 1.09

Rotational constants (GHz): 0.676, 0.401, 0.339

**CC(C)(C)c1cscn1, C7H11NS**

20
C7H11NS
H -1.85 -1.29 0.11
C -0.34 1.72 -0.62
H 1.99 0.69 -1.51
H -0.68 -0.33 2.14
H 2.08 -3.38 0.40
C -0.58 0.62 1.61
C 1.79 -0.21 -0.95
C -1.74 -0.33 -0.39
C 1.84 -2.38 0.07
S 2.89 -1.52 -0.97
H -0.26 1.58 -1.70
N 0.75 -1.75 0.41
C 0.71 -0.50 -0.17
H -1.69 -0.51 -1.47
H -1.46 1.23 1.83
H 0.30 1.13 1.99
H 0.55 2.26 -0.27
H -1.21 2.34 -0.42
C -0.48 0.38 0.10
H -2.62 0.28 -0.18

Rotational constants (GHz): 2.876, 0.944, 0.840

**C=C(C(C)=O)[C@@]1(C#N)C[C@H]2Cc3cccnc3O[C@@H]2[C@@H]1S(C)(=O)=O, C17H18N2O4S**

42
C17H18N2O4S
H -3.34 0.96 2.81
H -1.13 -2.98 -4.05
C -1.91 -2.00 -0.94
C -3.44 -3.52 -1.66
C 0.04 -1.19 -2.36
C -1.18 -2.05 -2.13
O -1.57 -1.19 0.11
C 2.13 1.86 1.07
H -1.84 0.13 3.31
H 0.95 -1.77 -2.18
C 2.92 0.70 1.59
H -2.78 -0.49 1.90
C -0.11 0.60 0.95
H 3.35 3.30 2.02
C -1.65 -2.91 -3.11
O 2.56 -0.44 1.36
C 4.17 0.96 2.39
H 1.91 3.96 1.06
C 1.27 0.75 -1.10
C 0.92 1.54 0.20
N -3.01 -2.70 -0.70
H 0.47 -1.32 0.25
H 3.94 1.50 3.30
C -0.00 -0.03 -1.38
C -0.30 -0.58 -0.00
S -1.61 1.49 1.41
H 1.56 1.43 -1.90
O -1.15 2.59 2.21
H -4.34 -4.08 -1.44
C 2.48 3.11 1.40
H 2.09 0.06 -0.91
C -2.79 -3.67 -2.88
C 0.34 2.80 -0.27
H 4.88 1.55 1.82
H 4.61 -0.00 2.64
H 0.07 -0.84 -3.39
H -3.18 -4.35 -3.63
C -2.47 0.38 2.47
H 0.31 0.29 1.90
N 0.01 3.81 -0.74
O -2.40 1.73 0.24
H -0.81 0.66 -1.65

Rotational constants (GHz): 0.391, 0.170, 0.148

**C=C(C(C)=O)[C@@]1(C#N)C[C@H]2Cc3cccnc3O[C@@H]2[C@H]1S(C)(=O)=O, C17H18N2O4S**

42
C17H18N2O4S
O -1.03 -2.15 -0.66
C -0.13 0.38 1.29
H -3.04 2.65 1.74
H -0.52 -2.60 3.75
C -2.01 2.43 1.46
H -3.44 -2.72 1.24
H 2.42 3.03 -5.09
C 0.22 0.54 -0.17
C 2.00 2.74 -4.14
C 1.59 -0.11 -0.26
H 1.14 -2.21 -0.05
C -1.04 -2.79 2.82
H 1.32 -0.99 -2.20
N 1.59 -0.94 3.97
C 1.46 -1.38 0.56
C -0.74 -2.14 1.70
C -2.77 -3.22 0.54
H 1.01 4.62 -3.79
H -1.83 2.63 0.41
C -1.47 -2.47 0.43
H -1.82 -3.54 2.84
O 0.26 1.90 -0.55
C 0.36 -1.08 1.65
H 2.85 0.76 -4.11
O -2.70 -0.01 0.88
H 2.28 0.58 0.22
O -1.91 0.48 3.18
C 1.21 3.62 -3.42
H -3.23 -3.24 -0.45
H -0.50 0.01 -0.80
H 2.98 -0.49 -1.89
N 0.65 3.32 -2.25
H 2.40 -1.65 1.05
C 2.23 1.48 -3.60
C 1.67 1.13 -2.38
H -2.60 -4.24 0.88
C 1.94 -0.21 -1.73
S -1.83 0.70 1.77
H 0.46 1.09 1.87
C 1.02 -1.00 2.96
C 0.87 2.11 -1.76
H -1.31 2.97 2.09

Rotational constants (GHz): 0.405, 0.167, 0.155